Computed bond dissociation enthalpies (isolated molecules, 298.15 K, from a machine-learned potential, ±2 kJ/mol):

O=C(O)c1cnnnc1

bond	radicals formed	bond dissociation enthalpy (kJ/mol)
O-H	[O]C(=O)c1cnnnc1 + [H]	470
C-O	O=[C]c1cnnnc1 + [OH]	465
C-H	O=C(O)c1[c]nnnc1 + [H]	455
C-C	O=[C]O + [c]1cnnnc1	426

CS(=O)(=O)NCC1CC1

bond	radicals formed	bond dissociation enthalpy (kJ/mol)
C-H	CS(=O)(=O)NCC1[CH]C1 + [H]	456
C-H	CS(=O)(=O)NC[C]1CC1 + [H]	449
C-H	[CH2]S(=O)(=O)NCC1CC1 + [H]	435
N-H	CS(=O)(=O)[N]CC1CC1 + [H]	423
C-C	[CH2]NS(C)(=O)=O + [CH]1CC1	397
C-H	CS(=O)(=O)N[CH]C1CC1 + [H]	394
C-N	CS([NH])(=O)=O + [CH2]C1CC1	361
N-S	C[S](=O)=O + [NH]CC1CC1	316
C-S	[CH3] + O=[S](=O)NCC1CC1	312

CC(=O)OCCc1cccc(N(C)C)c1

bond	radicals formed	bond dissociation enthalpy (kJ/mol)
C-H	CC(=O)OCCc1[c]ccc(N(C)C)c1 + [H]	476
C-H	CC(=O)OCCc1c[c]cc(N(C)C)c1 + [H]	469
C-H	CC(=O)OCCc1[c]c(N(C)C)ccc1 + [H]	466
C-H	CC(=O)OCCc1cc[c]c(N(C)C)c1 + [H]	466
C-C	[CH2]COC(C)=O + CN(C)c1c[c]ccc1	435
C-O	C[C]=O + CN(C)c1cccc(CC[O])c1	419
C-H	CC(=O)O[CH]Cc1cccc(N(C)C)c1 + [H]	414
C-H	[CH2]C(=O)OCCc1cccc(N(C)C)c1 + [H]	412
C-N	CC(=O)OCCc1c[c]ccc1 + C[N]C	396
C-C	[CH3] + CN(C)c1cccc(CCO[C]=O)c1	390
C-O	CC([O])=O + [CH2]Cc1cccc(N(C)C)c1	378
C-H	[CH2]N(C)c1cccc(CCOC(C)=O)c1 + [H]	377
C-H	CC(=O)OC[CH]c1cccc(N(C)C)c1 + [H]	374
C-C	[CH2]OC(C)=O + [CH2]c1cccc(N(C)C)c1	328
C-N	C[N]c1cccc(CCOC(C)=O)c1 + [CH3]	293

O=C(C=CCCc1ccccc1)CF

bond	radicals formed	bond dissociation enthalpy (kJ/mol)
C-H	O=C(C=CCCc1cc[c]cc1)CF + [H]	473
C-H	O=C(C=CCCc1[c]cccc1)CF + [H]	472
C-H	O=C(C=CCCc1c[c]ccc1)CF + [H]	471
C-H	O=C([C]=CCCc1ccccc1)CF + [H]	454
C-H	O=C(C=[C]CCc1ccccc1)CF + [H]	449
C-F	[CH2]C(=O)C=CCCc1ccccc1 + [F]	439
C-C	[CH]=CC(=O)CF + [CH2]Cc1ccccc1	434
C-C	[CH2]CC=CC(=O)CF + [c]1ccccc1	433
C-C	O=[C]CF + [CH]=CCCc1ccccc1	412
C-H	O=C([CH]F)C=CCCc1ccccc1 + [H]	379
C-H	O=C(C=CC[CH]c1ccccc1)CF + [H]	369
C-C	O=[C]C=CCCc1ccccc1 + [CH2]F	345
C-H	O=C(C=C[CH]Cc1ccccc1)CF + [H]	345
C-C	[CH2]C=CC(=O)CF + [CH2]c1ccccc1	250

N#CC1CC(C2CC2)OC1=O

bond	radicals formed	bond dissociation enthalpy (kJ/mol)
C-C	[C]#N + O=C1[CH]CC(C2CC2)O1	463
C-H	N#CC1CC(C2[CH]C2)OC1=O + [H]	458
C-H	N#CC1CC([C]2CC2)OC1=O + [H]	452
C-H	N#CC1[CH]C(C2CC2)OC1=O + [H]	423
C-C	N#CC1C[CH]OC1=O + [CH]1CC1	417
C-H	N#CC1C[C](C2CC2)OC1=O + [H]	398
C-H	N#C[C]1CC(C2CC2)OC1=O + [H]	370

CS(=O)(=O)c1nccc(Cc2ccccc2)n1

bond	radicals formed	bond dissociation enthalpy (kJ/mol)
C-H	CS(=O)(=O)c1nc[c]c(Cc2ccccc2)n1 + [H]	480
C-H	CS(=O)(=O)c1nccc(Cc2cc[c]cc2)n1 + [H]	473
C-H	CS(=O)(=O)c1nccc(Cc2c[c]ccc2)n1 + [H]	471
C-H	CS(=O)(=O)c1nccc(Cc2[c]cccc2)n1 + [H]	471
C-H	CS(=O)(=O)c1n[c]cc(Cc2ccccc2)n1 + [H]	452
C-H	[CH2]S(=O)(=O)c1nccc(Cc2ccccc2)n1 + [H]	439
C-C	[CH2]c1ccnc(S(C)(=O)=O)n1 + [c]1ccccc1	392
C-C	CS(=O)(=O)c1n[c]ccn1 + [CH2]c1ccccc1	376
C-H	CS(=O)(=O)c1nccc([CH]c2ccccc2)n1 + [H]	341
C-S	C[S](=O)=O + [c]1nccc(Cc2ccccc2)n1	311
C-S	[CH3] + O=[S](=O)c1nccc(Cc2ccccc2)n1	309

CC(C#N)C(F)(F)F

bond	radicals formed	bond dissociation enthalpy (kJ/mol)
C-F	CC(C#N)[C](F)F + [F]	531
C-C	C[CH]C(F)(F)F + [C]#N	484
C-H	[CH2]C(C#N)C(F)(F)F + [H]	436
C-H	C[C](C#N)C(F)(F)F + [H]	390
C-C	C[CH]C#N + F[C](F)F	366
C-C	[CH3] + N#C[CH]C(F)(F)F	364